**Tautomers (computed, isolated molecules, 298.15 K, machine-learned potential, ±0.4 kcal/mol)**

tautomer A: tautomer B; ΔH (A to B) (kcal/mol); ΔG (A to B) (kcal/mol); B at equilibrium (%)
CN(CCO)C(=O)CO: CN(CCO)C(O)=CO; 25.9; 26.1; <1
CN(CCO)C(=O)CO: CN(CCO)C(O)C=O; 17.9; 18.2; <1
CN(CCO)C(=O)CS: CN(CCO)C(O)C=S; 26.7; 27.3; <1
CN(CCO)C(=O)CS: CN(CCO)C(O)=CS; 18.8; 19.2; <1
CN(CCc1ccccc1)C(=O)CC(=O)O: CN(CCc1ccccc1)C(=O)C=C(O)O; 9.1; 9.3; <1
CN(CCc1ccccc1)C(=O)CC(=O)O: CN(CCc1ccccc1)C(O)=CC(=O)O; 7.3; 7.4; <1
CN(CCc1ccccc1)C(=O)CC(C)(C)C: CN(CCc1ccccc1)C(O)=CC(C)(C)C; 26.2; 26.9; <1